**Isomers of C17H26ClN5S (computed, isolated molecules, 298.15 K, machine-learned potential, ±0.3 kcal/mol)**

isomer	ΔH relative to the lowest isomer listed (kcal/mol)
C[C@H]([C@H]1C[C@]2(Cl)CCC[C@H]2CN1)[C@H]1CCSc2nc(CN)nnc21	5.2
C[C@H]([C@H]1CCSc2nc(CN)nnc21)[C@@H]1C[C@@]2(Cl)CCC[C@H]2CN1	1.7
C[C@H]([C@H]1C[C@@]2(Cl)CCC[C@@H]2CN1)[C@H]1CCSc2nc(CN)nnc21	0.7
C[C@@H]([C@H]1CCSc2nc(CN)nnc21)[C@@H]1C[C@]2(Cl)CCC[C@@H]2CN1	0.0